**Calculated isomers of C10H11NO4S2 (gas phase, 298.15 K, machine-learned potential, ±3 kJ/mol)**

isomer	enthalpy above the lowest of these (kJ/mol)
C[S@](=O)CC(=O)SCc1ccc([N+](=O)[O-])cc1	0
C[S@](=O)COC(=S)Cc1ccc([N+](=O)[O-])cc1	67